Enthalpies of homolysis (computed, isolated molecules, 298.15 K, some bonds left out, ±0.5 kcal/mol):

**N#CC(CO)CO**

bond: radicals formed | enthalpy of homolysis (kcal/mol)
- C-C: N#C[CH]CO + [CH2]O | 80.7
- C-H: N#C[C](CO)CO + hydrogen atom ([H]) | 93.2
- C-O: [CH2]C(C#N)CO + hydroxyl radical ([OH]) | 95.3
- C-H: N#CC([CH]O)CO + hydrogen atom ([H]) | 95.5
- O-H: N#CC(C[O])CO + hydrogen atom ([H]) | 105.5
- C-C: [C]#N + OC[CH]CO | 120.1

**N#CCC(Br)CO**

- C-Br: N#CC[CH]CO + bromine atom ([Br]) | 71.9
- C-C: [CH2]C#N + OC[CH]Br | 82.8
- C-C: N#CC[CH]Br + [CH2]O | 88.7
- C-H: N#CCC(Br)[CH]O + hydrogen atom ([H]) | 93.0
- C-H: N#C[CH]C(Br)CO + hydrogen atom ([H]) | 93.1
- C-O: [CH2]C(Br)CC#N + hydroxyl radical ([OH]) | 93.8
- C-H: N#CC[C](Br)CO + hydrogen atom ([H]) | 99.9
- O-H: N#CCC(Br)C[O] + hydrogen atom ([H]) | 106.9
- C-C: [C]#N + [CH2]C(Br)CO | 116.9

**N#CCCC(CO)B(O)O**

- C-C: N#CCC[CH]B(O)O + [CH2]O | 82.0
- C-C: [CH2]C#N + [CH2]C(CO)B(O)O | 82.9
- C-C: [CH2]CC#N + OC[CH]B(O)O | 83.7
- C-H: N#C[CH]CC(CO)B(O)O + hydrogen atom ([H]) | 92.4
- C-H: N#CCCC([CH]O)B(O)O + hydrogen atom ([H]) | 95.0
- C-H: N#CCC[C](CO)B(O)O + hydrogen atom ([H]) | 95.4
- C-O: [CH2]C(CCC#N)B(O)O + hydroxyl radical ([OH]) | 96.9
- C-H: N#CC[CH]C(CO)B(O)O + hydrogen atom ([H]) | 97.7
- C-B: N#CCC[CH]CO + O[B]O | 103.7
- O-H: N#CCCC(C[O])B(O)O + hydrogen atom ([H]) | 105.3
- O-H: N#CCCC(CO)B([O])O + hydrogen atom ([H]) | 119.1
- C-C: [C]#N + [CH2]CC(CO)B(O)O | 121.3
- B-O: N#CCCC([B]O)CO + hydroxyl radical ([OH]) | 151.9

**N#Cc1ccc(CC(CO)C2CO2)cc1**

- C-C: [CH2]c1ccc(C#N)cc1 + OC[CH]C1CO1 | 76.3
- C-C: N#Cc1ccc(C[CH]C2CO2)cc1 + [CH2]O | 85.9
- C-H: N#Cc1ccc([CH]C(CO)C2CO2)cc1 + hydrogen atom ([H]) | 88.8
- C-H: N#Cc1ccc(CC([CH]O)C2CO2)cc1 + hydrogen atom ([H]) | 94.3
- C-O: [CH2]C(Cc1ccc(C#N)cc1)C1CO1 + hydroxyl radical ([OH]) | 95.8
- C-H: N#Cc1ccc(C[C](CO)C2CO2)cc1 + hydrogen atom ([H]) | 96.6
- C-C: N#Cc1ccc(C[CH]CO)cc1 + [CH]1CO1 | 96.9
- C-H: N#Cc1ccc(CC(CO)[C]2CO2)cc1 + hydrogen atom ([H]) | 102.5
- C-H: N#Cc1ccc(CC(CO)C2[CH]O2)cc1 + hydrogen atom ([H]) | 103.7
- C-C: N#Cc1cc[c]cc1 + [CH2]C(CO)C1CO1 | 104.6
- O-H: N#Cc1ccc(CC(C[O])C2CO2)cc1 + hydrogen atom ([H]) | 106.2
- C-H: N#Cc1c[c]c(CC(CO)C2CO2)cc1 + hydrogen atom ([H]) | 113.0
- C-H: N#Cc1[c]cc(CC(CO)C2CO2)cc1 + hydrogen atom ([H]) | 114.3
- C-C: [C]#N + OCC(Cc1cc[c]cc1)C1CO1 | 134.4

**N#Cc1ccc(CC(CO)OC(F)(F)F)cc1**

- C-C: [CH2]c1ccc(C#N)cc1 + OC[CH]OC(F)(F)F | 79.3
- C-C: N#Cc1ccc(C[CH]OC(F)(F)F)cc1 + [CH2]O | 88.3
- C-H: N#Cc1ccc([CH]C(CO)OC(F)(F)F)cc1 + hydrogen atom ([H]) | 89.3
- C-H: N#Cc1ccc(CC([CH]O)OC(F)(F)F)cc1 + hydrogen atom ([H]) | 95.9
- C-O: [CH2]C(Cc1ccc(C#N)cc1)OC(F)(F)F + hydroxyl radical ([OH]) | 96.3
- C-O: N#Cc1ccc(C[CH]CO)cc1 + [O]C(F)(F)F | 100.4
- C-H: N#Cc1ccc(C[C](CO)OC(F)(F)F)cc1 + hydrogen atom ([H]) | 100.9
- C-O: N#Cc1ccc(CC([O])CO)cc1 + F[C](F)F | 104.9
- C-C: N#Cc1cc[c]cc1 + [CH2]C(CO)OC(F)(F)F | 105.3
- O-H: N#Cc1ccc(CC(C[O])OC(F)(F)F)cc1 + hydrogen atom ([H]) | 106.7
- C-H: N#Cc1c[c]c(CC(CO)OC(F)(F)F)cc1 + hydrogen atom ([H]) | 113.3
- C-H: N#Cc1[c]cc(CC(CO)OC(F)(F)F)cc1 + hydrogen atom ([H]) | 114.6
- C-F: N#Cc1ccc(CC(CO)O[C](F)F)cc1 + fluorine atom ([F]) | 128.2
- C-C: [C]#N + OCC(Cc1cc[c]cc1)OC(F)(F)F | 133.8

**NC(=O)C(CO)C[SiH3]**

- C-C: NC(=O)[CH]C[SiH3] + [CH2]O | 79.3
- C-C: NC(=O)[CH]CO + [CH2][SiH3] | 81.7
- C-Si: [CH2]C(CO)C(N)=O + [SiH3] | 85.1
- C-C: N[C]=O + OC[CH]C[SiH3] | 85.9
- C-H: NC(=O)[C](CO)C[SiH3] + hydrogen atom ([H]) | 90.6
- Si-H: NC(=O)C(CO)C[SiH2] + hydrogen atom ([H]) | 92.4
- C-H: NC(=O)C([CH]O)C[SiH3] + hydrogen atom ([H]) | 93.8
- C-H: NC(=O)C([CH][SiH3])CO + hydrogen atom ([H]) | 96.6
- C-O: [CH2]C(C[SiH3])C(N)=O + hydroxyl radical ([OH]) | 97.1
- C-N: amino radical ([NH2]) + O=[C]C(CO)C[SiH3] | 100.4
- O-H: NC(=O)C(C[O])C[SiH3] + hydrogen atom ([H]) | 106.2
- N-H: [NH]C(=O)C(CO)C[SiH3] + hydrogen atom ([H]) | 113.2

**NC(CO)CBr**

- C-Br: [CH2]C(N)CO + bromine atom ([Br]) | 71.7
- C-C: N[CH]CBr + [CH2]O | 76.3
- C-C: N[CH]CO + [CH2]Br | 85.0
- C-N: amino radical ([NH2]) + OC[CH]CBr | 85.4
- C-H: NC([CH]O)CBr + hydrogen atom ([H]) | 93.3
- C-O: [CH2]C(N)CBr + hydroxyl radical ([OH]) | 96.6
- C-H: NC([CH]Br)CO + hydrogen atom ([H]) | 99.4
- N-H: [NH]C(CO)CBr + hydrogen atom ([H]) | 101.9
- O-H: NC(C[O])CBr + hydrogen atom ([H]) | 106.6

**NC(CO)CC(F)(F)F**

- C-C: N[CH]CC(F)(F)F + [CH2]O | 81.1
- C-C: N[CH]CO + [CH2]C(F)(F)F | 87.1
- C-N: amino radical ([NH2]) + OC[CH]CC(F)(F)F | 88.6
- C-H: N[C](CO)CC(F)(F)F + hydrogen atom ([H]) | 91.4
- C-H: NC([CH]O)CC(F)(F)F + hydrogen atom ([H]) | 94.6
- C-O: [CH2]C(N)CC(F)(F)F + hydroxyl radical ([OH]) | 96.9
- C-C: [CH2]C(N)CO + F[C](F)F | 100.9
- N-H: [NH]C(CO)CC(F)(F)F + hydrogen atom ([H]) | 102.1
- C-H: NC([CH]C(F)(F)F)CO + hydrogen atom ([H]) | 102.3
- O-H: NC(C[O])CC(F)(F)F + hydrogen atom ([H]) | 106.7
- C-F: NC(CO)C[C](F)F + fluorine atom ([F]) | 127.4